Vibrations, calculated (isolated molecules, harmonic):

CS(=O)(=O)CCC(N)=O, C4H9NO3S

Frequencies (harmonic, cm-1): 40, 44, 117, 188, 210, 254, 294, 325, 367, 381, 455, 484, 515, 520, 595, 656, 685, 757, 806, 930, 953, 986, 997, 1062, 1108, 1162, 1196, 1232, 1319, 1331, 1358, 1366, 1440, 1449, 1458, 1466, 1472, 1637, 1762, 3058, 3062, 3085, 3120, 3148, 3168, 3182, 3600, 3733
Zero-point energy: 89.4 kcal/mol
Entropy at 298.15 K (vibrations below 60 cm^-1 counted as 60): 411.6 J/(mol K)
Rotational constants (GHz): 2.660, 0.951, 0.911

CS(=O)(=O)CCC1CCC1, C7H14O2S

Frequencies (harmonic, cm-1): 40, 50, 91, 117, 164, 198, 207, 247, 306, 365, 386, 421, 505, 520, 626, 740, 767, 780, 789, 799, 907, 932, 939, 963, 975, 980, 991, 1032, 1078, 1112, 1136, 1182, 1201, 1210, 1246, 1260, 1260, 1268, 1282, 1296, 1323, 1352, 1360, 1377, 1405, 1457, 1464, 1465, 1483, 1491, 1503, 1519, 3036, 3044, 3049, 3054, 3059, 3062, 3070, 3093, 3110, 3118, 3120, 3134, 3168, 3175
Zero-point energy: 129.9 kcal/mol
Entropy at 298.15 K (vibrations below 60 cm^-1 counted as 60): 437.8 J/(mol K)
Rotational constants (GHz): 3.029, 0.486, 0.469

CS(=O)(=O)CCCN, C4H11NO2S

Frequencies (harmonic, cm-1): 54, 118, 169, 187, 207, 241, 282, 318, 346, 374, 464, 492, 562, 690, 767, 791, 863, 903, 941, 975, 982, 1018, 1075, 1136, 1152, 1177, 1193, 1281, 1333, 1353, 1363, 1368, 1391, 1429, 1456, 1464, 1465, 1481, 1514, 1671, 3027, 3053, 3061, 3066, 3090, 3108, 3130, 3168, 3176, 3503, 3590
Zero-point energy: 101.5 kcal/mol
Entropy at 298.15 K (vibrations below 60 cm^-1 counted as 60): 395.8 J/(mol K)
Rotational constants (GHz): 3.098, 1.204, 1.118

CS(=O)(=O)CCS, C3H8O2S2

Frequencies (harmonic, cm-1): 73, 117, 199, 206, 245, 296, 331, 344, 428, 483, 514, 648, 698, 733, 793, 916, 972, 984, 996, 1058, 1151, 1186, 1236, 1326, 1334, 1355, 1372, 1448, 1459, 1463, 1470, 2702, 3059, 3061, 3080, 3120, 3146, 3168, 3179
Zero-point energy: 72.0 kcal/mol
Entropy at 298.15 K (vibrations below 60 cm^-1 counted as 60): 379.3 J/(mol K)
Rotational constants (GHz): 3.435, 1.174, 1.090

CS(=O)(=O)CCc1ccc(C#N)cc1, C10H11NO2S

Frequencies (harmonic, cm-1): 37, 47, 61, 109, 130, 169, 195, 207, 256, 296, 335, 353, 408, 408, 416, 463, 493, 528, 548, 573, 655, 660, 692, 727, 759, 816, 845, 860, 921, 940, 974, 980, 989, 994, 1034, 1043, 1124, 1152, 1180, 1200, 1220, 1229, 1240, 1310, 1326, 1349, 1356, 1373, 1382, 1446, 1449, 1462, 1462, 1488, 1548, 1612, 1660, 2282, 3053, 3061, 3063, 3114, 3126, 3166, 3174, 3180, 3196, 3209, 3212
Zero-point energy: 122.0 kcal/mol
Entropy at 298.15 K (vibrations below 60 cm^-1 counted as 60): 481.5 J/(mol K)
Rotational constants (GHz): 1.439, 0.320, 0.304

CS(=O)(=O)CCc1ccc(N)cc1, C9H13NO2S

Frequencies (harmonic, cm-1): 40, 48, 69, 137, 157, 198, 214, 281, 286, 315, 322, 352, 403, 418, 447, 456, 485, 509, 557, 620, 652, 672, 725, 731, 764, 833, 839, 847, 912, 938, 958, 975, 976, 990, 1030, 1037, 1091, 1142, 1151, 1179, 1200, 1229, 1242, 1308, 1316, 1344, 1352, 1360, 1369, 1382, 1448, 1461, 1463, 1472, 1487, 1561, 1632, 1658, 1676, 3046, 3058, 3061, 3107, 3120, 3160, 3165, 3173, 3180, 3180, 3192, 3569, 3672
Zero-point energy: 133.5 kcal/mol
Entropy at 298.15 K (vibrations below 60 cm^-1 counted as 60): 468.8 J/(mol K)
Rotational constants (GHz): 1.551, 0.397, 0.379